Bonds broken and formed (calculated, gas phase, 298.15 K, bond dissociation enthalpies in kJ/mol, from a machine-learned potential, ±2 kJ/mol)

acetamide, CC(N)=O + hydrogen bromide, Br -> NC(=O)CBr + hydrogen, [H][H]: ΔH 65 kJ/mol
  broken: C-H in acetamide, CC(N)=O 412, Br-H in hydrogen bromide, Br 365
  formed: C-Br in NC(=O)CBr 277, H-H in hydrogen, [H][H] 435

CCC(=O)CC(=O)O + water, O -> O=C(O)CC(=O)CCO + hydrogen, [H][H]: ΔH 86 kJ/mol
  broken: C-H in CCC(=O)CC(=O)O 429, O-H in water, O 496
  formed: C-O in O=C(O)CC(=O)CCO 404, H-H in hydrogen, [H][H] 435

CCC(=O)CC(F)(F)F + hydrogen chloride, Cl -> chloromethane, CCl + CC(=O)CC(F)(F)F: ΔH 32 kJ/mol
  broken: C-C in CCC(=O)CC(F)(F)F 353, Cl-H in hydrogen chloride, Cl 431
  formed: C-Cl in chloromethane, CCl 350, C-H in CC(=O)CC(F)(F)F 402

CCC(=O)CNC(C)=O + ammonia, N -> CC(=O)NCC(N)=O + ethane, CC: ΔH -38 kJ/mol
  broken: C-C in CCC(=O)CNC(C)=O 362, N-H in ammonia, N 449
  formed: C-N in CC(=O)NCC(N)=O 426, C-H in ethane, CC 423

CN(C)C(=O)CS + hydrogen fluoride, F -> CN(CF)C(=O)CS + hydrogen, [H][H]: ΔH 67 kJ/mol
  broken: C-H in CN(C)C(=O)CS 387, F-H in hydrogen fluoride, F 570
  formed: C-F in CN(CF)C(=O)CS 455, H-H in hydrogen, [H][H] 435

CN(C)CC(=O)Br + hydrogen fluoride, F -> CN(C)CC(=O)F + hydrogen bromide, Br: ΔH -7 kJ/mol
  broken: C-Br in CN(C)CC(=O)Br 289, F-H in hydrogen fluoride, F 570
  formed: C-F in CN(C)CC(=O)F 501, Br-H in hydrogen bromide, Br 365

CN(C)CC(=O)C(F)F + hydrogen peroxide, OO -> CN(C)CC(=O)O + OC(F)F: ΔH -378 kJ/mol
  broken: C-C in CN(C)CC(=O)C(F)F 333, O-O in hydrogen peroxide, OO 210
  formed: C-O in CN(C)CC(=O)O 453, C-O in OC(F)F 468